One bond to hydrogen stretched or pressed, calculated positions (Å) and forces (eV/Å, ±0.009). Atoms in the order of the SMILES, hydrogens last

molecule,bond,relaxed length (Å),length (Å),"force on H, away from its neighbour (eV/Å)",energy above the relaxed shape (eV)
Nc1ccc(CC=C=CC2CC2)cc1,C6–H20,1.092,0.960,6.311,0.363
OCCNC(=S)Nc1ccco1,C11–H22,1.072,1.180,-2.945,0.175
c1cc([C@H]2OCOO2)ccn1,C6–H16,1.091,0.959,6.341,0.365
OB(O)[C@H]1C[C@@H]1c1ccccc1,C10–H21,1.081,1.405,-4.765,1.045
N#CCC[C@H](O)CO,O6–H14,0.963,0.886,5.106,0.179
CON[C@H](CN)C(=O)O,C5–H16,1.089,1.199,-2.646,0.161

## Nc1ccc(CC=C=CC2CC2)cc1

atom x y z Fx Fy Fz
N1 -1.890 -1.434 5.183 -0.018 0.006 0.002
C2 -1.124 -1.117 4.055 -0.038 -0.002 0.020
C3 -1.716 -0.515 2.942 -0.023 0.021 -0.027
C4 -0.971 -0.259 1.801 0.017 -0.001 0.020
C5 0.383 -0.590 1.730 -0.006 -0.069 -0.001
C6 1.193 -0.285 0.492 -0.769 -5.940 0.532
C7 0.547 -0.803 -0.767 -0.010 -0.136 0.015
C8 0.206 -0.045 -1.778 0.010 -0.001 0.025
C9 -0.113 0.730 -2.785 0.012 0.009 -0.001
C10 0.790 1.046 -3.913 -0.020 0.008 -0.005
C11 0.197 1.267 -5.281 0.005 0.008 0.009
C12 0.747 2.430 -4.509 0.010 0.005 -0.001
C13 0.962 -1.194 2.841 -0.029 -0.016 0.034
C14 0.225 -1.457 3.991 0.039 0.007 -0.014
H15 -1.355 -1.499 6.033 0.006 0.000 0.007
H16 -2.694 -0.842 5.310 0.014 -0.009 -0.007
H17 -2.767 -0.256 2.971 0.019 -0.005 0.008
H18 -1.449 0.203 0.946 -0.006 -0.001 -0.010
H19 2.182 -0.736 0.603 -0.029 -0.094 0.001
H20 1.323 0.662 0.403 0.830 6.231 -0.566
H21 0.346 -1.869 -0.810 -0.009 0.001 -0.030
H22 -1.101 1.181 -2.809 -0.011 0.006 -0.004
H23 1.755 0.563 -3.875 0.016 -0.002 0.001
H24 -0.876 1.185 -5.369 -0.009 -0.003 -0.003
H25 0.754 0.911 -6.133 -0.001 -0.002 0.000
H26 0.044 3.127 -4.078 0.007 -0.009 -0.008
H27 1.680 2.864 -4.835 -0.015 -0.004 0.002
H28 2.009 -1.466 2.814 0.011 -0.004 -0.005
H29 0.698 -1.933 4.839 -0.002 -0.005 0.006

## OCCNC(=S)Nc1ccco1

atom x y z Fx Fy Fz
O1 -1.594 -0.653 -2.406 0.011 0.001 -0.006
C2 -0.436 -1.455 -2.610 0.010 -0.004 0.013
C3 0.754 -0.606 -2.225 -0.022 0.003 -0.027
N4 0.714 -0.232 -0.826 0.003 -0.019 -0.014
C5 1.179 -1.032 0.149 0.015 -0.018 -0.023
S6 2.046 -2.433 -0.097 -0.010 0.016 0.006
N7 0.913 -0.625 1.430 0.002 -0.022 0.059
C8 0.235 0.512 1.829 0.005 0.036 -0.015
C9 0.230 1.807 1.417 0.006 -0.020 0.011
C10 -0.712 2.479 2.265 -0.034 0.077 0.016
C11 -1.183 1.549 3.126 -1.812 0.001 2.147
O12 -0.624 0.330 2.864 -0.054 0.002 0.067
H13 -2.369 -1.212 -2.461 -0.010 -0.004 0.000
H14 -0.457 -2.349 -1.984 -0.004 0.005 -0.013
H15 -0.347 -1.754 -3.658 0.003 0.007 0.015
H16 0.748 0.312 -2.813 0.005 -0.007 0.009
H17 1.678 -1.148 -2.408 0.002 0.001 0.004
H18 0.023 0.454 -0.566 -0.004 0.016 0.006
H19 1.215 -1.274 2.138 -0.006 0.017 -0.020
H20 0.850 2.234 0.649 -0.012 0.001 0.006
H21 -0.983 3.519 2.240 0.000 -0.009 0.003
H22 -1.945 1.579 4.026 1.905 -0.077 -2.245

## c1cc([C@H]2OCOO2)ccn1

atom x y z Fx Fy Fz
C1 1.677 2.323 0.137 -0.032 -0.030 0.013
C2 1.567 0.994 -0.256 -0.039 0.027 0.013
C3 0.421 0.291 0.091 0.018 0.042 0.012
C4 0.252 -1.124 -0.366 0.001 -0.070 0.016
O5 -0.613 -1.876 0.459 0.126 0.077 0.076
C6 -1.476 -2.554 -0.434 5.341 -2.890 0.148
O7 -0.852 -2.475 -1.691 0.098 -0.050 -0.130
O8 -0.390 -1.097 -1.630 -0.023 0.025 -0.002
C9 -0.560 0.944 0.825 -0.040 -0.047 -0.007
C10 -0.351 2.271 1.174 0.040 0.036 0.001
N11 0.743 2.965 0.842 -0.002 -0.020 -0.002
H12 2.557 2.897 -0.122 0.010 0.015 -0.001
H13 2.358 0.524 -0.823 0.022 -0.011 -0.010
H14 1.210 -1.643 -0.456 -0.005 0.009 0.000
H15 -1.548 -3.608 -0.176 0.091 -0.035 -0.009
H16 -2.331 -2.120 -0.448 -5.634 2.908 -0.106
H17 -1.458 0.424 1.127 0.031 0.017 -0.008
H18 -1.093 2.807 1.750 -0.004 -0.002 -0.003

## OB(O)[C@H]1C[C@@H]1c1ccccc1

atom x y z Fx Fy Fz
O1 1.250 3.144 2.285 -0.037 0.007 0.003
B2 0.182 2.353 1.953 -0.015 0.023 -0.006
O3 -1.065 2.895 2.074 0.016 -0.007 0.002
C4 0.304 0.894 1.448 -0.002 0.008 0.016
C5 -0.782 -0.103 1.835 0.016 -0.003 0.008
C6 -0.705 0.385 0.433 -0.003 -0.012 -0.034
C7 -0.264 -0.532 -0.657 -0.020 0.019 0.021
C8 -1.027 -1.658 -0.972 0.075 0.094 0.022
C9 -0.651 -2.505 -2.007 0.002 -0.339 -0.286
C10 0.498 -2.239 -2.744 1.129 -2.471 -3.008
C11 1.266 -1.121 -2.439 0.173 -0.179 -0.308
C12 0.884 -0.274 -1.403 -0.081 -0.020 0.051
H13 2.091 2.703 2.180 0.031 -0.021 -0.003
H14 -1.030 3.800 2.390 0.002 -0.001 -0.001
H15 1.290 0.457 1.348 0.008 -0.007 0.002
H16 -0.460 -1.117 2.024 -0.006 0.001 -0.001
H17 -1.583 0.262 2.460 -0.001 -0.001 0.001
H18 -1.462 1.105 0.148 -0.003 0.009 0.002
H19 -1.919 -1.867 -0.396 0.002 -0.024 -0.019
H20 -1.252 -3.374 -2.237 0.012 0.030 0.018
H21 0.884 -3.097 -3.788 -1.309 2.911 3.538
H22 2.160 -0.907 -3.006 0.007 0.010 0.008
H23 1.482 0.598 -1.168 0.002 -0.026 -0.026

## N#CCC[C@H](O)CO

atom x y z Fx Fy Fz
N1 0.621 -0.067 3.386 -0.022 0.017 0.037
C2 1.028 -0.450 2.374 0.027 -0.024 -0.051
C3 1.525 -0.893 1.070 -0.004 0.016 0.002
C4 1.062 0.042 -0.050 -0.011 0.004 0.039
C5 -0.443 0.023 -0.218 0.111 -0.010 0.007
O6 -0.820 -1.310 -0.514 4.693 -0.064 1.753
C7 -0.901 0.944 -1.330 -0.012 -0.005 0.003
O8 -2.298 0.800 -1.551 0.003 0.016 0.012
H9 2.612 -0.930 1.114 -0.009 -0.006 0.001
H10 1.157 -1.900 0.884 0.007 0.008 0.000
H11 1.523 -0.285 -0.982 -0.004 0.002 -0.010
H12 1.394 1.060 0.158 0.005 -0.003 -0.008
H13 -0.916 0.342 0.721 -0.005 -0.009 0.006
H14 -1.650 -1.273 -0.822 -4.788 0.083 -1.778
H15 -0.420 0.655 -2.263 -0.004 0.006 0.002
H16 -0.638 1.981 -1.103 0.003 -0.021 0.000
H17 -2.765 1.255 -0.846 0.008 -0.010 -0.017

## CON[C@H](CN)C(=O)O

atom x y z Fx Fy Fz
C1 1.118 1.959 -1.913 0.003 0.003 0.009
O2 0.265 1.812 -0.794 0.006 0.009 0.006
N3 -0.526 0.632 -0.987 0.022 -0.015 0.027
C4 -0.597 -0.021 0.307 -0.021 -0.080 -0.091
C5 0.639 -0.889 0.506 -0.126 -1.834 -1.490
N6 0.646 -1.440 1.869 0.001 -0.070 -0.104
C7 -1.915 -0.792 0.383 -0.003 -0.003 -0.001
O8 -2.854 -0.517 -0.318 0.023 -0.008 0.011
O9 -1.967 -1.756 1.298 -0.011 0.013 -0.007
H10 0.546 2.089 -2.831 -0.005 0.003 -0.007
H11 1.772 1.092 -2.020 0.003 -0.002 -0.003
H12 1.708 2.852 -1.720 -0.001 -0.003 -0.005
H13 -1.461 0.962 -1.206 -0.028 0.010 -0.002
H14 -0.635 0.730 1.109 0.024 -0.005 0.010
H15 1.517 -0.283 0.280 0.025 -0.070 -0.067
H16 0.604 -1.800 -0.272 0.085 2.017 1.711
H17 0.887 -0.723 2.540 0.008 0.034 0.010
H18 1.335 -2.174 1.958 -0.010 0.010 -0.004
H19 -1.086 -1.816 1.740 0.003 -0.006 -0.004